Vibrations of CC(C)(C)N[C@@H](O[C@@H](F)CCO)n1nnc(C(=O)O)n1, C10H18FN5O4, computed (isolated molecules, harmonic)

Harmonic vibrations (cm^-1): 16, 28, 39, 52, 54, 75, 83, 104, 127, 142, 152, 190, 214, 230, 239, 243, 273, 282, 295, 312, 316, 348, 354, 373, 416, 446, 458, 478, 494, 518, 558, 608, 619, 630, 671, 684, 746, 752, 772, 805, 812, 870, 913, 933, 947, 955, 965, 997, 1043, 1050, 1054, 1056, 1077, 1099, 1108, 1119, 1157, 1179, 1219, 1224, 1229, 1259, 1266, 1274, 1277, 1314, 1340, 1348, 1356, 1376, 1383, 1388, 1406, 1408, 1415, 1426, 1432, 1435, 1468, 1482, 1485, 1492, 1494, 1505, 1514, 1525, 1527, 1537, 1544, 1859, 3031, 3035, 3036, 3041, 3057, 3071, 3097, 3107, 3110, 3112, 3118, 3119, 3125, 3130, 3134, 3544, 3717, 3826
Zero-point energy: 193.2 kcal/mol
Entropy at 298.15 K (vibrations below 60 cm^-1 counted as 60): 625.1 J/(mol K)
Rotational constants (GHz): 0.385, 0.273, 0.190